**Electron affinities of radicals, computed (gas phase, 298.15 K, machine-learned potential, ±0.02 eV)**

radical: anion; electron affinity (eV)
[CH2]C(=O)OC1CC(c2ccccc2)C(=O)O1: [CH2-]C(=O)OC1CC(c2ccccc2)C(=O)O1; 2.352
CC(=O)OC1C[C](c2ccccc2)C(=O)O1: CC(=O)OC1C[C-](c2ccccc2)C(=O)O1; 2.302
CC(C)(C)[C]1CC(Br)OC1=O: CC(C)(C)[C-]1CC(Br)OC1=O; 2.210
CC(C)(C)C1C[C](C#N)C(=O)O1: CC(C)(C)C1C[C-](C#N)C(=O)O1; 2.801
CC(C)(C)[C]1CC(C#N)OC1=O: CC(C)(C)[C-]1CC(C#N)OC1=O; 2.267
CC(C)(C)C1C[C](C#N)OC1=O: CC(C)(C)C1C[C-](C#N)OC1=O; 1.774
CC(C)(C)[C]1CC(C(=O)O)OC1=O: CC(C)(C)[C-]1CC(C(=O)O)OC1=O; 2.338
CC(C)(C)C1C[C](C(=O)O)OC1=O: CC(C)(C)C1C[C-](C(=O)O)OC1=O; 1.830
CC(C)(C)C1CC(C([O])=O)OC1=O: CC(C)(C)C1CC(C(=O)[O-])OC1=O; 4.081
CC(C)(C)C1C[C](C(F)(F)F)C(=O)O1: CC(C)(C)C1C[C-](C(F)(F)F)C(=O)O1; 2.693